Conformers (calculated, isolated molecules, atoms numbered as in the SMILES, hydrogens last, ±0.004 eV)

**CC[C@@H](F)c1ccccc1**

| conformer | shape | energy above the lowest (eV) |
| --- | --- | --- |
| 1 | C1-C2-C3-F4 176°; C2-C3-C5-C6 104° | 0.000 |
| 2 | C1-C2-C3-F4 61°; C2-C3-C5-C6 78° | 0.001 |

**O[C@@H](Cc1ccco1)c1ccc(F)cc1**

| conformer | shape | energy above the lowest (eV) |
| --- | --- | --- |
| 1 | H16-O1-C2-C3 49°; O1-C2-C3-C4 -60°; C2-C3-C4-C5 98°; O1-C2-C9-C10 154° | 0.000 |
| 2 | H16-O1-C2-C3 -179°; O1-C2-C3-C4 -178°; C2-C3-C4-C5 -113°; O1-C2-C9-C10 148° | 0.000 |
| 3 | H16-O1-C2-C3 47°; O1-C2-C3-C4 -68°; C2-C3-C4-C5 -117°; O1-C2-C9-C10 152° | 0.014 |
| 4 | H16-O1-C2-C3 -176°; O1-C2-C3-C4 -178°; C2-C3-C4-C5 87°; O1-C2-C9-C10 -40° | 0.034 |
| 5 | H16-O1-C2-C3 -173°; O1-C2-C3-C4 68°; C2-C3-C4-C5 -78°; O1-C2-C9-C10 142° | 0.042 |

**CN[C@@H]([C@@H](N)c1cc(N)[nH]n1)[C@@]12CSC[C@@H]1CCN(C(F)F)C2**

| conformer | shape | energy above the lowest (eV) |
| --- | --- | --- |
| 1 | C1-N2-C3-C4 115°; N2-C3-C4-N5 -55°; C3-C4-N5-H30 64°; C3-C4-C6-C7 -71°; C7-C8-N9-H33 129°; C3 on C12 equatorial; C13 on C12 axial; C15 on C16 equatorial; C20 on N19 axial | 0.000 |
| 2 | C1-N2-C3-C4 97°; N2-C3-C4-N5 -60°; C3-C4-N5-H30 179°; C3-C4-C6-C7 -74°; C7-C8-N9-H33 4° | 0.048 |
| 3 | C1-N2-C3-C4 106°; N2-C3-C4-N5 -74°; C3-C4-N5-H30 72°; C3-C4-C6-C7 115°; C7-C8-N9-H33 -1°; hydrogen bond N2-H···N11 2.08 Å | 0.073 |
| 4 | C1-N2-C3-C4 107°; N2-C3-C4-N5 -70°; C3-C4-N5-H30 -44°; C3-C4-C6-C7 116°; C7-C8-N9-H33 3°; hydrogen bond N2-H···N11 2.06 Å | 0.116 |
| 5 | C1-N2-C3-C4 -36°; N2-C3-C4-N5 -176°; C3-C4-N5-H30 66°; C3-C4-C6-C7 151°; C7-C8-N9-H33 125°; C3 on C12 equatorial; C13 on C12 axial; C15 on C16 equatorial; C20 on N19 equatorial | 0.141 |

**CN[C@@H]([C@@H](N)c1cc(N)[nH]n1)[C@@]12CSC[C@H]1CCN(C(F)F)C2**

| conformer | shape | energy above the lowest (eV) |
| --- | --- | --- |
| 1 | C1-N2-C3-C4 106°; N2-C3-C4-N5 -57°; C3-C4-N5-H30 -65°; C3-C4-C6-C7 -52°; C7-C8-N9-H33 112°; C3 on C12 axial; C13 on C12 equatorial; C15 on C16 equatorial; C20 on N19 equatorial | 0.000 |
| 2 | C1-N2-C3-C4 95°; N2-C3-C4-N5 -177°; C3-C4-N5-H30 -172°; C3-C4-C6-C7 100°; C7-C8-N9-H33 -1° | 0.199 |
| 3 | C1-N2-C3-C4 65°; N2-C3-C4-N5 47°; C3-C4-N5-H30 -159°; C3-C4-C6-C7 82°; C7-C8-N9-H33 -2° | 0.204 |
| 4 | C1-N2-C3-C4 95°; N2-C3-C4-N5 -139°; C3-C4-N5-H30 70°; C3-C4-C6-C7 88°; C7-C8-N9-H33 121° | 0.226 |
| 5 | C1-N2-C3-C4 95°; N2-C3-C4-N5 -62°; C3-C4-N5-H30 177°; C3-C4-C6-C7 150°; C7-C8-N9-H33 8°; hydrogen bond N2-H···N11 2.19 Å | 0.242 |